A relaxed molecule, calculated positions (Å). Atoms in the order of the SMILES, hydrogens last

atom x y z
C1 -0.828 -3.655 0.940
C2 -0.227 -2.514 1.266
C3 -0.375 -1.238 0.486
O4 -1.118 -1.482 -0.670
C5 -1.073 -0.434 -1.637
C6 0.312 -0.239 -2.169
C7 0.970 0.919 -2.279
C8 0.475 2.283 -1.896
O9 1.396 2.955 -1.054
C10 1.408 2.417 0.248
C11 -0.996 -0.155 1.381
C12 -0.255 0.163 2.656
O13 -2.017 0.413 1.075
H14 -1.463 -3.719 0.069
H15 -0.686 -4.541 1.541
H16 0.410 -2.462 2.139
H17 0.633 -0.872 0.233
H18 -1.734 -0.775 -2.432
H19 -1.493 0.478 -1.219
H20 0.804 -1.147 -2.501
H21 1.972 0.910 -2.694
H22 0.389 2.905 -2.787
H23 -0.507 2.241 -1.418
H24 1.736 1.372 0.251
H25 0.415 2.476 0.704
H26 2.106 3.009 0.833
H27 0.824 0.079 2.528
H28 -0.556 -0.550 3.424
H29 -0.520 1.164 2.985

Bonds of each atom but hydrogen, with their lengths:
C1: C2 1.330, H14 1.080, H15 1.080
C2: C1 1.330, C3 1.503, H16 1.082
C3: C2 1.503, O4 1.396, C11 1.536, H17 1.102
O4: C3 1.396, C5 1.427
C5: O4 1.427, C6 1.496, H18 1.089, H19 1.088
C6: C5 1.496, C7 1.336, H20 1.085
C7: C6 1.336, C8 1.501, H21 1.085
C8: C7 1.501, O9 1.417, H22 1.090, H23 1.093
O9: C8 1.417, C10 1.409
C10: O9 1.409, H24 1.095, H25 1.094, H26 1.086
C11: C3 1.536, C12 1.509, O13 1.208
C12: C11 1.509, H27 1.090, H28 1.090, H29 1.086
O13: C11 1.208

Double bonds: C1=C2, C6=C7, C11=O13

C3 [C@@H]: H17, O4, C11 clockwise seen from C2
C6=C7 Z: C5 and C8 on the same side

SMILES: C=C[C@@H](OC/C=C\COC)C(C)=O